Isomers, computed (isolated molecules, 298.15 K)

**C11H12ClN (±1 kJ/mol)**

{"isomer": "Cl[C@@H]1C=CCC[C@H]1c1ccncc1", "enthalpy_above_the_lowest_of_these_kj_per_mol": 0.0}
{"isomer": "Cl[C@@H]1C=CCC[C@@H]1c1ccncc1", "enthalpy_above_the_lowest_of_these_kj_per_mol": 1.9}

**C12H12O2 (±3 kJ/mol)**

{"isomer": "O=CC/C=C/C(=O)Cc1ccccc1", "enthalpy_above_the_lowest_of_these_kj_per_mol": 0.0}
{"isomer": "O=CCC(=O)/C=C/Cc1ccccc1", "enthalpy_above_the_lowest_of_these_kj_per_mol": 0.4}
{"isomer": "O=C(O)CC#CCCc1ccccc1", "enthalpy_above_the_lowest_of_these_kj_per_mol": 11.7}
{"isomer": "CC#CCC(=O)OCc1ccccc1", "enthalpy_above_the_lowest_of_these_kj_per_mol": 51.3}
{"isomer": "CC#CCC(=O)COc1ccccc1", "enthalpy_above_the_lowest_of_these_kj_per_mol": 123.9}
{"isomer": "C#CCCC(=O)COc1ccccc1", "enthalpy_above_the_lowest_of_these_kj_per_mol": 132.4}

**C8H9ClO (±1.9 kJ/mol)**

{"isomer": "O[C@@H](Cl)Cc1ccccc1", "enthalpy_above_the_lowest_of_these_kj_per_mol": 0.0}
{"isomer": "C/C(=C\\CCl)c1ccco1", "enthalpy_above_the_lowest_of_these_kj_per_mol": 110.0}
{"isomer": "CC#C/C=C/C(=O)CCCl", "enthalpy_above_the_lowest_of_these_kj_per_mol": 210.8}